## Geometry (calculated, isolated molecules, Å, at the energy minimum)

35
C13H20N2
H -2.6738 -1.3518 -1.3071
C -0.8601 -2.1674 -0.4982
H -3.2482 -3.5703 -0.2795
C 1.4449 -1.9379 -1.4364
H 1.9327 -2.0745 -0.4701
H -0.1216 -0.3148 1.4006
C 0.1783 0.1589 -0.6995
H -0.3375 -1.1416 -2.2897
H -0.9093 -3.1308 -1.0143
H 1.3204 -2.9265 -1.8781
N 1.2078 3.9204 0.8655
C -2.2774 -1.6362 -0.3286
H -0.4307 -2.3803 0.4864
C 1.1018 1.0741 -1.5008
C 0.9193 2.5226 -1.0689
C 0.9943 2.6772 0.4253
H 0.7779 1.0722 3.3733
C 0.0861 -1.2588 -1.2855
H -0.8246 0.5972 -0.7525
H 1.6629 3.1784 -1.5189
N 1.2712 4.1742 2.1680
H 1.1792 3.4444 4.0701
C -3.1959 -2.6618 0.3209
H 0.8985 0.9750 -2.5687
C 1.1183 3.1688 3.0266
H -0.0573 2.8856 -1.4003
C 0.8974 1.8546 2.6349
C 0.8317 1.5796 1.2832
H -4.2080 -2.2771 0.4365
H 2.1181 -1.3714 -2.0774
C 0.6124 0.1828 0.7641
H 1.5478 -0.3733 0.8771
H -2.8281 -2.9402 1.3089
H 2.1414 0.7754 -1.3430
H -2.2700 -0.7266 0.2760
SMILES: CCC[C@H](C)[C@@H]1CCc2nnccc2C1

34
C11H16N4O2S
O -0.0041 -0.8383 -1.8145
N -0.4759 3.4313 -1.9531
H -0.1270 -1.4938 1.8168
O -2.0857 -1.0941 2.2611
H 2.0448 0.7601 -2.0804
H 1.1417 0.5370 1.0147
H -1.1968 -3.0786 0.6609
H -3.4675 -2.6210 2.2807
C 0.3017 1.8489 -0.4258
H 2.4854 -0.9282 -2.1929
C 0.4137 0.4876 0.1932
N -0.9218 0.1269 0.6847
C 0.9438 -0.5605 -0.8092
H 4.3157 0.2684 -1.0777
C 2.2345 -0.1365 -1.4869
H -3.3580 -2.9117 -0.1219
H -1.0920 1.4537 -2.0951
S 0.5097 4.3109 -0.9834
H 1.1490 -1.4729 -0.2341
C 0.9373 2.9873 0.0160
C 1.8126 3.1015 1.1274
H 3.2356 0.9485 0.1252
C 3.3944 0.0904 -0.5264
C -0.4974 2.1745 -1.5561
H -3.1374 -1.1696 -0.3759
H -0.6879 -1.3640 -1.3710
C -2.8923 -2.0111 0.2677
H -1.2298 0.8144 1.3603
C -3.2576 -1.7100 1.7177
C -1.0422 -1.1735 1.3076
H -4.0965 -1.0249 1.8157
H 3.5525 -0.7829 0.1082
N -1.4300 -2.1563 0.3101
N 2.5274 3.1867 2.0362
SMILES: CC[C@H](O)[C@H](N[C@@H]1NCCO1)c1cnsc1C#N

7
C2H3BrS
H 0.3862 -0.6985 1.3299
H 0.8670 -1.1351 -0.3313
C 0.5609 -0.3222 0.3267
C -0.6818 0.3112 -0.2080
H 1.3680 0.4096 0.3357
S -2.0943 0.4480 0.5320
Br -0.4060 0.9869 -1.9850
SMILES: CC(=S)Br

26
C8H10FNO4S2
C -0.3586 0.5553 0.1051
C 0.3888 3.7442 1.2712
H 3.2455 -0.8524 -0.1473
H -0.9658 -3.7691 -2.0343
O -1.1272 2.0601 2.5280
O -0.6682 -1.5656 -3.0604
C 2.2429 -0.4570 -0.0789
H 2.6854 0.8593 1.5760
C -1.3987 -3.5335 -1.0678
S -1.3015 -1.0054 -1.9140
C 1.2582 -0.9144 -0.9458
O 1.2790 2.2077 3.1636
C 1.9389 0.5030 0.8807
H 1.4083 3.8514 0.9119
C 0.6432 1.0017 0.9584
F -0.3769 -3.5685 -0.1250
C -0.0335 -0.4072 -0.8417
N -2.0194 -2.2600 -1.1367
H -2.5981 -1.9780 -0.3597
H -1.3641 0.9453 0.1795
O -2.2951 0.0098 -1.9954
H 1.4802 -1.6554 -1.6994
H -2.1364 -4.2720 -0.7685
H 0.1480 4.5326 1.9811
S 0.2488 2.2296 2.1686
H -0.3237 3.7386 0.4511
SMILES: CS(=O)(=O)c1cccc(S(=O)(=O)NCF)c1

35
C9H21N2O2P
H 1.3711 0.4734 2.5514
C 1.0752 0.4027 -0.7333
C -0.9668 -2.4767 0.1592
C 1.0486 3.4507 0.0834
C 1.1046 -0.1491 1.6969
H -0.9207 -0.6608 2.2294
H -1.3364 2.1309 -1.0248
P 0.0355 2.2498 1.0415
O -1.6556 -0.3859 -2.7535
H 2.7533 1.3783 -0.7106
C -1.4936 2.3562 0.0312
H 2.0594 3.4858 0.4902
H -2.4736 -1.8331 -1.7501
H 0.6093 4.4424 0.1978
H 2.0152 -0.6733 1.3960
H 0.5533 1.0999 -1.3933
H -0.4250 -3.2501 2.0581
H -2.0089 -2.4783 0.4929
H 0.3205 -1.4176 3.2000
H 1.0909 3.2201 -0.9834
N 0.7059 0.7484 0.6150
H -0.8096 -3.4083 -0.3908
C -0.0553 -2.4727 1.3872
O 2.4792 0.4912 -0.9556
H -2.2398 1.6689 0.4282
C 0.6853 -1.0113 -1.1299
C 0.0506 -1.1611 2.1730
H -1.3496 -0.6247 -3.6309
C -0.7756 -1.3085 -0.8009
H 0.8563 -1.1233 -2.1991
N -1.5169 -1.6253 -2.0241
H 1.3603 -1.7055 -0.6305
H 0.9514 -2.7880 1.1034
H -1.2093 -0.4147 -0.3426
H -1.8891 3.3694 0.1184
SMILES: CP(C)N1CCCC[C@H](NO)C[C@@H]1O

20
C7H11NO
H -0.2096 0.5711 -1.7262
H -0.9518 2.1771 0.0315
H -1.0272 -3.1065 -0.9165
H 1.1801 2.9701 1.8589
C -0.2054 -2.9438 -1.6132
N 0.2236 3.0003 1.5304
H 0.7254 -3.1159 -1.0735
O -0.3467 -1.3409 -3.3636
C 0.0446 0.5975 1.0370
H -0.2822 -3.6440 -2.4385
C -0.0360 -0.5111 0.0927
H 0.0764 3.9243 1.1501
C 0.1279 0.3391 2.3502
H 0.1596 1.1384 3.0742
H 0.1440 -0.6811 2.7081
C -0.2468 -1.5406 -2.1665
C -0.1625 -0.3946 -1.2402
H 0.7603 2.0611 -0.3195
C 0.0235 1.9998 0.4901
H 0.0030 -1.5004 0.5344
SMILES: C=C(/C=C/C(C)=O)CN